Enthalpies of isomers, computed (gas phase, 298.15 K, ±0.012 eV):

C14H16F3NO4:

| isomer | relative enthalpy (eV) |
| --- | --- |
| CO[C@@]1(C(F)(F)F)c2ccc(NC(C)=O)cc2OC[C@@H]1CO | 0.000 |
| CO[C@@]1(C(F)(F)F)c2ccc(NC(C)=O)cc2OC[C@H]1CO | 0.065 |

C5H6BF3O3:

| isomer | relative enthalpy (eV) |
| --- | --- |
| O=C(/C=C\B(O)O)CC(F)(F)F | 0.166 |
| O=C(/C=C/B(O)O)CC(F)(F)F | 0.000 |